Reaction enthalpies from bond strengths, computed (isolated molecules, 298.15 K, bond dissociation enthalpies in kJ/mol, ±2 kJ/mol):

CCCC=S + water, O → OCC=S + ethane, CC: ΔH 43 kJ/mol
  broken: C-C in CCCC=S 290, O-H in water, O 496
  formed: C-O in OCC=S 320, C-H in ethane, CC 423

CN(C)C(=S)Cc1cccs1 + chlorine, ClCl → hydrogen chloride, Cl + CN(C)C(=S)Cc1sccc1Cl: ΔH -123 kJ/mol
  broken: H-C in CN(C)C(=S)Cc1cccs1 482, Cl-Cl in chlorine, ClCl 242
  formed: H-Cl in hydrogen chloride, Cl 431, C-Cl in CN(C)C(=S)Cc1sccc1Cl 416

COC(=O)C(C)=S + chloromethane, CCl → methyl acetate, COC(C)=O + CC(=S)Cl: ΔH -33 kJ/mol
  broken: C-C in COC(=O)C(C)=S 344, C-Cl in chloromethane, CCl 350
  formed: C-C in methyl acetate, COC(C)=O 395, C-Cl in CC(=S)Cl 332

COC(=O)CC(=S)C(=O)OC + ammonia, N → COC(=O)CC(N)=S + methyl formate, COC=O: ΔH -40 kJ/mol
  broken: C-C in COC(=O)CC(=S)C(=O)OC 355, N-H in ammonia, N 449
  formed: C-N in COC(=O)CC(N)=S 428, C-H in methyl formate, COC=O 416